## Computed enthalpies of isomers of C9H6BrNS (isolated molecules, 298.15 K, machine-learned potential, ±0.02 eV)

isomer,ΔH relative to the lowest isomer listed (eV)
C#CCc1sc(N)c(C#C)c1Br,3.902
N#Cc1ccc(C(=S)CBr)cc1,0.966
Brc1ncccc1-c1cccs1,0.605
Brc1cccnc1-c1cccs1,0.600
Brc1nc(-c2ccccc2)cs1,0.373
Brc1csc(-c2ccccc2)n1,0.293
Sc1ccc2ccc(Br)nc2c1,0.060
Sc1ccc2ccc(Br)cc2n1,0.000